# Computed conformers (gas phase, atoms numbered as in the SMILES, hydrogens last, ±0.4 kJ/mol)

## OB(O)c1cccc(/C=C\C(F)(F)F)c1

| conformer | shape | energy above the lowest (kJ/mol) |
| --- | --- | --- |
| 1 | H16-O1-B2-O3 1°; O1-B2-O3-H17 -177°; O1-B2-C4-C5 8°; C7-C8-C9-C10 146°; C9-C10-C11-F12 -36° | 0.00 |
| 2 | H16-O1-B2-O3 -180°; O1-B2-O3-H17 0°; O1-B2-C4-C5 1°; C7-C8-C9-C10 -35°; C9-C10-C11-F12 -37° | 1.64 |
| 3 | H16-O1-B2-O3 0°; O1-B2-O3-H17 180°; O1-B2-C4-C5 0°; C7-C8-C9-C10 -35°; C9-C10-C11-F12 -37° | 2.90 |

## O=C(N/C=C/c1c[nH]cn1)[C@H]1CCC[C@H]2CCCO[C@H]2O1

| conformer | shape | energy above the lowest (kJ/mol) |
| --- | --- | --- |
| 1 | O1-C2-N3-C4 0°; C2-N3-C4-C5 0°; C4-C5-C6-C7 -179°; O1-C2-C11-C12 48°; C14 on C15 equatorial; O21 on C20 axial; hydrogen bond N3-H···O21 2.04 Å | 0.00 |
| 2 | O1-C2-N3-C4 0°; C2-N3-C4-C5 -179°; C4-C5-C6-C7 -180°; O1-C2-C11-C12 59° | 13.29 |
| 3 | O1-C2-N3-C4 1°; C2-N3-C4-C5 179°; C4-C5-C6-C7 -7°; O1-C2-C11-C12 53° | 14.31 |
| 4 | O1-C2-N3-C4 0°; C2-N3-C4-C5 0°; C4-C5-C6-C7 -180°; O1-C2-C11-C12 59°; hydrogen bond N3-H···O21 2.02 Å | 14.61 |
| 5 | O1-C2-N3-C4 0°; C2-N3-C4-C5 -180°; C4-C5-C6-C7 0°; O1-C2-C11-C12 57° | 16.23 |

## O=C(N/C=C/c1c[nH]cn1)[C@H]1CCC[C@@H]2CCCO[C@H]2O1

| conformer | shape | energy above the lowest (kJ/mol) |
| --- | --- | --- |
| 1 | O1-C2-N3-C4 1°; C2-N3-C4-C5 -2°; C4-C5-C6-C7 179°; O1-C2-C11-C12 49°; C14 on C15 equatorial; O21 on C20 equatorial; hydrogen bond N3-H···O21 2.03 Å | 0.00 |
| 2 | O1-C2-N3-C4 1°; C2-N3-C4-C5 -3°; C4-C5-C6-C7 178°; O1-C2-C11-C12 44°; C14 on C15 equatorial; O21 on C20 equatorial; hydrogen bond N3-H···O21 2.03 Å | 2.66 |
| 3 | O1-C2-N3-C4 0°; C2-N3-C4-C5 178°; C4-C5-C6-C7 -7°; O1-C2-C11-C12 54°; C14 on C15 equatorial; O21 on C20 equatorial | 6.28 |
| 4 | O1-C2-N3-C4 1°; C2-N3-C4-C5 -1°; C4-C5-C6-C7 -179°; O1-C2-C11-C12 51°; hydrogen bond N3-H···O21 2.00 Å | 10.12 |
| 5 | O1-C2-N3-C4 1°; C2-N3-C4-C5 178°; C4-C5-C6-C7 -9°; O1-C2-C11-C12 50° | 11.44 |

## O=C(N/C=C\c1c[nH]cn1)[C@H]1CCC[C@H]2CCCO[C@H]2O1

| conformer | shape | energy above the lowest (kJ/mol) |
| --- | --- | --- |
| 1 | O1-C2-N3-C4 0°; C2-N3-C4-C5 -176°; C4-C5-C6-C7 -178°; O1-C2-C11-C12 67°; hydrogen bond N3-H···N10 2.07 Å | 0.00 |
| 2 | O1-C2-N3-C4 1°; C2-N3-C4-C5 -180°; C4-C5-C6-C7 179°; O1-C2-C11-C12 49°; C14 on C15 axial; O21 on C20 equatorial; hydrogen bond N3-H···N10 2.03 Å | 2.64 |
| 3 | O1-C2-N3-C4 0°; C2-N3-C4-C5 -179°; C4-C5-C6-C7 178°; O1-C2-C11-C12 55°; C14 on C15 axial; O21 on C20 equatorial; hydrogen bond N3-H···N10 2.04 Å | 6.37 |
| 4 | O1-C2-N3-C4 2°; C2-N3-C4-C5 -174°; C4-C5-C6-C7 18°; O1-C2-C11-C12 46°; C14 on C15 axial; O21 on C20 equatorial | 16.67 |

## N#Cc1ccc(/C=N\C(=O)CCF)cc1

| conformer | shape | energy above the lowest (kJ/mol) |
| --- | --- | --- |
| 1 | C5-C6-C7-N8 177°; C7-N8-C9-O10 -84°; N8-C9-C11-C12 -163°; C9-C11-C12-F13 71° | 0.00 |
| 2 | C5-C6-C7-N8 -12°; C7-N8-C9-O10 -77°; N8-C9-C11-C12 -160°; C9-C11-C12-F13 71° | 0.19 |
| 3 | C5-C6-C7-N8 19°; C7-N8-C9-O10 -81°; N8-C9-C11-C12 -35°; C9-C11-C12-F13 -59° | 4.67 |
| 4 | C5-C6-C7-N8 -154°; C7-N8-C9-O10 -97°; N8-C9-C11-C12 178°; C9-C11-C12-F13 180° | 4.76 |
| 5 | C5-C6-C7-N8 -170°; C7-N8-C9-O10 -77°; N8-C9-C11-C12 -40°; C9-C11-C12-F13 -59° | 4.83 |

## CS(=O)(=O)C[C@H](C#N)C(F)(F)F

| conformer | shape | energy above the lowest (kJ/mol) |
| --- | --- | --- |
| 1 | C1-S2-C5-C6 84°; S2-C5-C6-C7 -73°; C5-C6-C9-F10 -180° | 0.00 |
| 2 | C1-S2-C5-C6 -177°; S2-C5-C6-C7 -83°; C5-C6-C9-F10 -62° | 9.62 |
| 3 | C1-S2-C5-C6 -98°; S2-C5-C6-C7 -149°; C5-C6-C9-F10 -63° | 11.40 |
| 4 | C1-S2-C5-C6 -80°; S2-C5-C6-C7 -88°; C5-C6-C9-F10 178° | 14.22 |
| 5 | C1-S2-C5-C6 150°; S2-C5-C6-C7 -154°; C5-C6-C9-F10 -62° | 14.93 |

18
CS(=O)(=O)C[C@H](C#N)C(F)(F)F conformer 1, 0.00 kJ/mol
C -1.567 0.602 -1.823
S -1.518 0.926 -0.091
O -2.829 0.706 0.438
O -0.840 2.171 0.122
C -0.480 -0.356 0.609
C 1.012 -0.030 0.535
C 1.532 -0.150 -0.829
N 1.886 -0.248 -1.924
C 1.805 -0.939 1.468
F 3.103 -0.664 1.412
F 1.398 -0.767 2.725
F 1.639 -2.225 1.157
H -0.568 0.655 -2.243
H -2.197 1.387 -2.236
H -2.023 -0.371 -1.987
H -0.798 -0.387 1.651
H -0.724 -1.306 0.139
H 1.169 0.994 0.876

18
CS(=O)(=O)C[C@H](C#N)C(F)(F)F conformer 2, 9.62 kJ/mol
C 2.778 0.586 0.052
S 1.174 0.770 0.758
O 0.745 2.125 0.575
O 1.172 0.182 2.061
C 0.156 -0.236 -0.311
C -1.306 -0.126 0.136
C -1.615 -1.025 1.251
N -1.869 -1.765 2.100
C -2.231 -0.436 -1.036
F -2.040 0.455 -2.012
F -3.506 -0.381 -0.674
F -1.991 -1.646 -1.541
H 3.436 1.199 0.663
H 2.767 0.952 -0.971
H 3.076 -0.457 0.107
H 0.508 -1.264 -0.273
H 0.266 0.166 -1.316
H -1.522 0.903 0.431

18
CS(=O)(=O)C[C@H](C#N)C(F)(F)F conformer 3, 11.40 kJ/mol
C 2.249 -0.202 0.875
S 0.671 -0.822 1.362
O 0.050 0.125 2.241
O 0.859 -2.182 1.767
C -0.327 -0.899 -0.135
C -1.269 0.292 -0.344
C -2.467 -0.149 -1.065
N -3.397 -0.535 -1.630
C -0.629 1.440 -1.112
F 0.405 1.940 -0.428
F -0.166 1.040 -2.298
F -1.495 2.423 -1.316
H 2.674 -0.870 0.132
H 2.847 -0.227 1.783
H 2.157 0.813 0.506
H 0.320 -1.074 -0.993
H -0.915 -1.800 0.028
H -1.567 0.687 0.629

18
CS(=O)(=O)C[C@H](C#N)C(F)(F)F conformer 4, 14.22 kJ/mol
C 1.954 -1.092 0.941
S 0.753 0.003 1.635
O 1.237 1.343 1.494
O 0.362 -0.514 2.909
C -0.653 -0.181 0.549
C -0.506 0.630 -0.744
C -1.013 1.994 -0.589
N -1.447 3.057 -0.464
C -1.228 -0.065 -1.892
F -1.142 0.636 -3.015
F -0.669 -1.261 -2.110
F -2.515 -0.263 -1.619
H 1.593 -2.113 1.015
H 2.848 -0.960 1.545
H 2.161 -0.813 -0.089
H -0.767 -1.244 0.344
H -1.508 0.151 1.135
H 0.541 0.694 -1.045